Conformers, computed (isolated molecules, atoms numbered as in the SMILES, hydrogens last, machine-learned potential, ±0.4 kJ/mol):

**CN(C)c1cnnc(OCC2CCCCCC2)c1**

conformer	shape	ΔE (kJ/mol)
1	C1-N2-C4-C5 -168°; N7-C8-O9-C10 0°; C8-O9-C10-C11 -179°; O9-C10-C11-C12 61°	0.0
2	C1-N2-C4-C5 -168°; N7-C8-O9-C10 0°; C8-O9-C10-C11 180°; O9-C10-C11-C12 178°	0.2
3	C1-N2-C4-C5 -168°; N7-C8-O9-C10 1°; C8-O9-C10-C11 -180°; O9-C10-C11-C12 -59°	0.3
4	C1-N2-C4-C5 -17°; N7-C8-O9-C10 0°; C8-O9-C10-C11 -179°; O9-C10-C11-C12 62°	1.1
5	C1-N2-C4-C5 -20°; N7-C8-O9-C10 0°; C8-O9-C10-C11 178°; O9-C10-C11-C12 61°	1.1

**CP(C)c1cnccc1Oc1cccnc1**

conformer	shape	ΔE (kJ/mol)
1	C1-P2-C4-C5 113°; C8-C9-O10-C11 1°; C9-O10-C11-C12 96°	0.0
2	C1-P2-C4-C5 -12°; C8-C9-O10-C11 -19°; C9-O10-C11-C12 118°	0.5
3	C1-P2-C4-C5 115°; C8-C9-O10-C11 -34°; C9-O10-C11-C12 -44°	1.2
4	C1-P2-C4-C5 -128°; C8-C9-O10-C11 -26°; C9-O10-C11-C12 -57°	2.1

**NS(=O)(=O)c1nc(OCCl)c(B(O)O)o1**

conformer	shape	ΔE (kJ/mol)
1	H16-N1-S2-O3 -44°; N1-S2-C5-N6 119°; N6-C7-O8-C9 -31°; C7-O8-C9-Cl10 -74°; C7-C11-B12-O13 1°	0.0
2	H16-N1-S2-O3 -46°; N1-S2-C5-N6 -14°; N6-C7-O8-C9 16°; C7-O8-C9-Cl10 73°; C7-C11-B12-O13 178°	0.6
3	H16-N1-S2-O3 -132°; N1-S2-C5-N6 98°; N6-C7-O8-C9 32°; C7-O8-C9-Cl10 75°; C7-C11-B12-O13 178°	6.1
4	H16-N1-S2-O3 -179°; N1-S2-C5-N6 -178°; N6-C7-O8-C9 -2°; C7-O8-C9-Cl10 -179°; C7-C11-B12-O13 0°	10.7
5	H16-N1-S2-O3 -179°; N1-S2-C5-N6 -12°; N6-C7-O8-C9 17°; C7-O8-C9-Cl10 74°; C7-C11-B12-O13 178°	17.4

**CN[C@H](C)c1ccc(Cl)c([P@@](C)CC(=O)O)c1C(=O)O**

conformer	shape	ΔE (kJ/mol)
1	C1-N2-C3-C4 -165°; N2-C3-C5-C6 -120°; C8-C10-P11-C12 159°; C10-P11-C13-C14 178°; P11-C13-C14-O15 16°; hydrogen bond O20-H···N2 1.68 Å	0.0
2	C1-N2-C3-C4 -67°; N2-C3-C5-C6 88°; C8-C10-P11-C12 -48°; C10-P11-C13-C14 63°; P11-C13-C14-O15 3°; hydrogen bond O20-H···O15 1.84 Å	1.5
3	C1-N2-C3-C4 -177°; N2-C3-C5-C6 -137°; C8-C10-P11-C12 -48°; C10-P11-C13-C14 68°; P11-C13-C14-O15 -9°; hydrogen bond O20-H···O15 1.83 Å	3.4
4	C1-N2-C3-C4 -164°; N2-C3-C5-C6 -143°; C8-C10-P11-C12 176°; C10-P11-C13-C14 -66°; P11-C13-C14-O15 -91°	7.2
5	C1-N2-C3-C4 -165°; N2-C3-C5-C6 -146°; C8-C10-P11-C12 -37°; C10-P11-C13-C14 -178°; P11-C13-C14-O15 14°	10.7

**O=C(CBr)c1ccc(Cl)cc1**

conformer	shape	ΔE (kJ/mol)
1	O1-C2-C3-Br4 -106°; O1-C2-C5-C6 -1°	0.0
2	O1-C2-C3-Br4 0°; O1-C2-C5-C6 -1°	6.4

**Cc1ccc(C[C@](N)(O)c2ccc(C)cc2)cc1**

conformer	shape	ΔE (kJ/mol)
1	C4-C5-C6-C7 -90°; C5-C6-C7-N8 63°; C6-C7-N8-H26 -178°; C6-C7-O9-H28 55°; C6-C7-C10-C11 -79°	0.0
2	C4-C5-C6-C7 96°; C5-C6-C7-N8 -176°; C6-C7-N8-H26 178°; C6-C7-O9-H28 -170°; C6-C7-C10-C11 -87°	3.3
3	C4-C5-C6-C7 -87°; C5-C6-C7-N8 -64°; C6-C7-N8-H26 48°; C6-C7-O9-H28 77°; C6-C7-C10-C11 -92°	5.1
4	C4-C5-C6-C7 -89°; C5-C6-C7-N8 -65°; C6-C7-N8-H26 176°; C6-C7-O9-H28 -174°; C6-C7-C10-C11 -94°	5.2